# Vibrations, computed (gas phase, harmonic)

## C#CC(=C)/C=C/[N+](=O)[O-], C6H5NO2

Vibrational wavenumbers, cm⁻¹: 51, 100, 136, 181, 189, 278, 327, 373, 546, 582, 602, 648, 672, 714, 748, 755, 818, 873, 941, 989, 993, 1003, 1241, 1297, 1342, 1387, 1439, 1584, 1632, 1691, 2169, 3164, 3202, 3260, 3266, 3459
Zero-point energy: 255.1 kJ/mol
Entropy at 298.15 K (vibrations below 60 cm^-1 counted as 60): 388.6 J/(mol K)
Rotational constants (GHz): 3.297, 0.902, 0.708

## C#CC(=C)/C=C\[N+](=O)[O-], C6H5NO2

Vibrational wavenumbers, cm⁻¹: 34, 53, 138, 175, 220, 294, 323, 448, 497, 584, 637, 642, 670, 685, 731, 758, 790, 850, 936, 941, 960, 1005, 1216, 1327, 1385, 1406, 1446, 1592, 1627, 1694, 2170, 3161, 3179, 3249, 3264, 3462
Zero-point energy: 254.5 kJ/mol
Entropy at 298.15 K (vibrations below 60 cm^-1 counted as 60): 388.6 J/(mol K)
Rotational constants (GHz): 2.763, 1.343, 1.026